Enthalpies of isomers, calculated (gas phase, 298.15 K, from a machine-learned potential, ±0.015 eV)

C16H19N5O3

| isomer | relative enthalpy (eV) |
| --- | --- |
| N#C[C@H]1C[C@H]2[C@H](CCN[C@@H]2NC(=O)c2cccnc2)C[C@H]1[N+](=O)[O-] | 0.065 |
| N#C[C@H]1C[C@H]2[C@H](CCN[C@@H]2NC(=O)c2cccnc2)C[C@@H]1[N+](=O)[O-] | 0.000 |
| N#C[C@H]1C[C@H]2[C@H](CCN[C@H]2NC(=O)c2cccnc2)C[C@H]1[N+](=O)[O-] | 0.002 |
| N#C[C@H]1C[C@H]2[C@@H](CCN[C@@H]2NC(=O)c2cccnc2)C[C@@H]1[N+](=O)[O-] | 0.102 |

C4H11NO4S

| isomer | relative enthalpy (eV) |
| --- | --- |
| COS(=O)(=O)OCN(C)C | 0.275 |
| COCNS(=O)(=O)CCO | 0.339 |
| COCNS(=O)(=O)COC | 0.875 |
| O=S(=O)(CCO)NCCO | 0.000 |
| COCS(=O)(=O)NCCO | 0.549 |
| CS(=O)(=O)COCOCN | 0.555 |

C9H8N4O2

| isomer | relative enthalpy (eV) |
| --- | --- |
| OCO/N=C\c1cnc2nccnc2c1 | 0.071 |
| OCO/N=C/c1cnc2nccnc2c1 | 0.000 |